Bond dissociation enthalpy by substituent, computed (isolated molecules, 298.15 K, ±1.9 kJ/mol)

substituent: molecule, product, bond dissociation enthalpy (kJ/mol)
H: CC(=O)CCCCCl, CC(=O)C[CH]CCCl + [H], 414
hydroxy: CC(=O)CCCC(O)Cl, CC(=O)C[CH]CC(O)Cl + [H], 409
carboxymethyl: CC(=O)CCCC(Cl)CC(=O)O, CC(=O)C[CH]CC(Cl)CC(=O)O + [H], 417
4-chlorophenyl: CC(=O)CCCC(Cl)c1ccc(Cl)cc1, CC(=O)C[CH]CC(Cl)c1ccc(Cl)cc1 + [H], 410
methylthio: CSC(Cl)CCCC(C)=O, CSC(Cl)C[CH]CC(C)=O + [H], 408
methyl: CC(=O)CCCC(C)Cl, CC(=O)C[CH]CC(C)Cl + [H], 416